**Geometry and vibrations, calculated (isolated molecules, Å, at the energy minimum)**

COC[C@H]1C(=O)NC(=O)[C@H]1S, C6H9NO3S:

Vibrational wavenumbers, cm⁻¹: 41, 61, 125, 134, 152, 201, 222, 264, 294, 302, 345, 408, 468, 544, 628, 634, 644, 702, 737, 793, 849, 917, 952, 967, 1020, 1070, 1115, 1168, 1187, 1194, 1224, 1230, 1266, 1277, 1324, 1339, 1356, 1378, 1417, 1480, 1502, 1508, 1524, 1808, 1850, 2706, 3004, 3010, 3054, 3062, 3069, 3104, 3149, 3623
Zero-point energy: 403.1 kJ/mol
Entropy at 298.15 K (vibrations below 60 cm^-1 counted as 60): 437.0 J/(mol K)
Rotational constants (GHz): 1.073, 0.969, 0.676

20
C6H9NO3S
C -1.5780 -0.4260 -0.6146
N 0.2056 -1.5974 -1.5554
C -0.4739 0.5757 -1.0025
H 1.0479 1.8592 -0.2203
H -0.4560 1.8418 0.7406
C -0.9211 -1.7972 -0.7725
H 0.7972 -2.3574 -1.8508
O 1.4949 0.1196 -2.3763
C 0.5434 -0.2751 -1.7528
H 0.9205 1.3385 2.6869
O -1.3005 -2.8594 -0.3634
H 1.8892 -0.1521 2.6130
H 2.3832 1.2752 1.6754
S -2.4695 -0.1946 0.9294
H -1.4209 -0.4293 1.7267
H -2.3621 -0.3976 -1.3743
C 1.5306 0.6990 2.0427
C 0.2420 1.2263 0.1645
O 0.7684 0.1916 0.9670
H -0.8411 1.3591 -1.6634

CS(=O)(=O)[C@H]1CCCC[C@@H]1Cl, C7H13ClO2S:

Vibrational wavenumbers, cm⁻¹: 39, 83, 145, 149, 206, 226, 241, 265, 330, 334, 357, 380, 418, 443, 500, 508, 550, 746, 755, 782, 830, 866, 889, 930, 964, 975, 986, 1011, 1062, 1078, 1117, 1124, 1145, 1172, 1222, 1235, 1248, 1291, 1314, 1318, 1354, 1361, 1369, 1378, 1380, 1393, 1395, 1457, 1463, 1492, 1494, 1500, 1510, 3026, 3033, 3040, 3041, 3062, 3068, 3090, 3093, 3096, 3110, 3126, 3165, 3210
Zero-point energy: 526.0 kJ/mol
Entropy at 298.15 K (vibrations below 60 cm^-1 counted as 60): 437.6 J/(mol K)
Rotational constants (GHz): 1.120, 0.754, 0.513

24
C7H13ClO2S
H 2.1891 2.0492 -0.3071
Cl 0.0267 1.6865 -2.0671
H 0.1020 0.7853 2.5503
H 0.7053 2.3255 0.5915
H -2.9706 0.1543 -1.7036
C -0.4929 -0.1043 -0.0385
H -1.2821 0.5862 0.2693
H 2.4543 1.4372 2.1011
O -0.2243 -2.0206 -1.8065
C 0.6361 0.6483 -0.7293
C -2.3307 -0.5454 -2.2337
O -2.1314 -2.1206 -0.2141
H -0.7769 -1.3731 1.6727
H 0.7302 -1.6509 0.8190
H -1.7426 -0.0500 -2.9952
H 2.6625 0.0284 1.0741
C 0.0516 -0.8723 1.1779
C 1.3893 1.5499 0.2384
S -1.2722 -1.3609 -1.0787
C 1.9315 0.7625 1.4233
H 1.3047 -0.0711 -1.1995
H -2.9277 -1.3516 -2.6550
C 0.7952 0.0472 2.1368
H 1.1727 -0.5398 2.9739

Fc1ccc(-c2ccncc2)cc1, C11H8FN:

Vibrational wavenumbers, cm⁻¹: 66, 72, 110, 206, 284, 313, 387, 392, 424, 442, 519, 560, 565, 643, 677, 722, 729, 759, 828, 832, 841, 867, 885, 963, 980, 982, 1004, 1009, 1032, 1050, 1092, 1109, 1115, 1179, 1243, 1248, 1269, 1303, 1322, 1325, 1359, 1430, 1451, 1525, 1560, 1596, 1641, 1646, 1660, 3172, 3174, 3192, 3192, 3198, 3199, 3218, 3218
Zero-point energy: 423.4 kJ/mol
Entropy at 298.15 K (vibrations below 60 cm^-1 counted as 60): 403.8 J/(mol K)
Rotational constants (GHz): 2.959, 0.387, 0.351

21
C11H8FN
H 1.7166 -3.0174 -2.3373
C 1.7453 -2.3273 -1.5039
C -0.7566 0.6118 1.4221
C -2.1477 1.8106 -0.6699
C 0.6749 -1.4742 -1.2713
C -1.0995 0.9385 -0.9336
H -2.6971 2.2937 -1.4637
C -2.4810 2.0616 0.6485
C -0.3904 0.3287 0.1041
H -2.1036 1.6959 2.7185
C -1.8049 1.4780 1.7042
H -0.8160 0.7466 -1.9590
N 2.8443 -2.3695 -0.7466
H 1.9805 0.0296 1.4498
C 1.8672 -0.6382 0.6074
C 0.7219 -0.5980 -0.1873
H -0.1929 -1.5122 -1.9149
F -3.4952 2.8997 0.9124
C 2.8847 -1.5280 0.2894
H -0.2326 0.1327 2.2374
H 3.7821 -1.5626 0.8937

CSCC[C@H](C)C(C)(C)C, C9H20S:

Vibrational wavenumbers, cm⁻¹: 32, 51, 69, 119, 171, 189, 210, 217, 244, 258, 288, 301, 322, 347, 369, 385, 409, 450, 467, 534, 672, 725, 749, 806, 884, 904, 939, 947, 951, 959, 973, 994, 1010, 1034, 1042, 1079, 1114, 1145, 1199, 1219, 1255, 1271, 1292, 1312, 1345, 1356, 1376, 1394, 1401, 1404, 1414, 1431, 1465, 1474, 1483, 1486, 1491, 1493, 1497, 1504, 1515, 1516, 1518, 1529, 3014, 3024, 3025, 3027, 3031, 3038, 3040, 3046, 3084, 3096, 3097, 3100, 3103, 3104, 3108, 3111, 3113, 3126, 3126, 3143
Zero-point energy: 721.1 kJ/mol
Entropy at 298.15 K (vibrations below 60 cm^-1 counted as 60): 475.4 J/(mol K)
Rotational constants (GHz): 1.730, 0.626, 0.559

30
C9H20S
C -1.8922 -1.1819 0.7735
C -0.4391 1.5201 1.6409
H 0.4865 1.9161 2.0592
H 3.1295 -0.3643 1.1001
H -2.7958 -1.6329 0.3603
S 2.8987 0.7915 -0.9692
H -2.9046 1.3222 0.6264
H 0.9733 -1.1957 0.0983
H 3.5591 -0.6747 -2.6916
C -0.1462 0.6441 0.4233
H -1.9742 -1.0899 -1.9608
H -0.7177 0.1309 -2.1949
C -2.5312 0.9547 -0.3287
H -0.3212 -1.4281 -1.4698
C -1.4031 -0.0616 -0.1442
H -2.1920 1.8111 -0.9148
C 2.3723 0.3068 0.6915
C 3.1375 -0.8349 -1.7023
H 2.1983 -1.3735 -1.8069
H -0.9325 0.9496 2.4292
H 0.2168 1.2952 -0.3792
H 3.8385 -1.4212 -1.1106
H -1.0699 2.3707 1.3923
C 0.9879 -0.3302 0.7608
H 2.4099 1.2271 1.2753
H -1.1464 -1.9703 0.8780
H -2.1356 -0.8092 1.7689
H 0.8403 -0.7197 1.7729
C -1.0795 -0.6471 -1.5207
H -3.3673 0.4950 -0.8571

C=CN1CCC(OC(C)=O)CC1, C9H15NO2:

Vibrational wavenumbers, cm⁻¹: 42, 51, 76, 90, 126, 178, 218, 245, 264, 293, 342, 359, 443, 472, 485, 548, 608, 615, 670, 714, 779, 826, 832, 875, 918, 964, 988, 996, 1002, 1014, 1045, 1072, 1076, 1096, 1150, 1156, 1176, 1205, 1246, 1286, 1292, 1303, 1327, 1346, 1349, 1376, 1389, 1403, 1409, 1424, 1430, 1468, 1480, 1485, 1488, 1501, 1503, 1514, 1682, 1795, 2947, 2952, 3050, 3052, 3065, 3066, 3091, 3099, 3107, 3118, 3142, 3162, 3178, 3182, 3266
Zero-point energy: 615.9 kJ/mol
Entropy at 298.15 K (vibrations below 60 cm^-1 counted as 60): 459.3 J/(mol K)
Rotational constants (GHz): 3.025, 0.415, 0.388

27
C9H15NO2
C -0.0319 0.2905 -1.7948
H 0.5124 0.6177 2.0349
C -1.7584 -2.6562 3.2164
H 0.3418 -1.6413 -0.9368
O -0.9137 -1.5870 1.3084
C -1.5149 -1.3660 2.4922
H 2.5887 2.3887 -1.6417
C 1.4983 2.1085 -3.4093
H 1.9587 1.8503 0.4041
H -1.4509 0.2756 0.6070
H 1.4624 -0.4841 1.0190
H 0.6894 1.6363 -3.9444
H -1.3604 -1.3188 -1.2763
N 1.1536 0.9469 -1.2792
H -2.4254 -3.2841 2.6292
H -2.2006 -2.4474 4.1836
H -0.8201 -3.1929 3.3372
C -0.4357 -0.8766 -0.9057
O -1.8150 -0.2721 2.8979
C 0.6551 0.2505 1.0198
C -0.6116 -0.4173 0.5238
H 0.2426 2.1847 0.1698
C 1.7738 1.8601 -2.1220
H -0.8630 1.0071 -1.8864
H 0.1899 -0.0788 -2.7943
C 1.0139 1.4031 0.0980
H 2.1211 2.8025 -3.9505

O=C(N[C@H]1CCNCOC1)c1cnccn1, C10H14N4O2:

Vibrational wavenumbers, cm⁻¹: 29, 34, 54, 74, 99, 159, 172, 210, 242, 289, 308, 362, 387, 402, 443, 448, 483, 502, 606, 620, 628, 653, 702, 739, 743, 791, 801, 844, 880, 892, 914, 939, 980, 990, 999, 1015, 1038, 1039, 1071, 1086, 1109, 1154, 1179, 1191, 1199, 1203, 1234, 1262, 1277, 1286, 1314, 1317, 1340, 1365, 1380, 1391, 1407, 1418, 1425, 1435, 1488, 1496, 1503, 1507, 1521, 1525, 1561, 1580, 1626, 1737, 3006, 3028, 3034, 3045, 3059, 3076, 3095, 3103, 3123, 3182, 3198, 3216, 3587, 3593
Zero-point energy: 654.6 kJ/mol
Entropy at 298.15 K (vibrations below 60 cm^-1 counted as 60): 494.6 J/(mol K)
Rotational constants (GHz): 1.082, 0.306, 0.279

30
C10H14N4O2
H 1.2303 3.7526 -1.2363
H 0.5586 -1.7295 1.7474
H -2.7284 -1.2375 -0.9999
C 0.6797 -1.7603 -1.4512
H -1.8794 -2.7097 -1.5076
H 1.8289 -0.9553 0.1639
C 1.4102 -1.9206 -0.1218
C -0.6334 -0.9728 -1.3868
C 0.2291 2.3872 0.0816
C -0.1638 3.1387 2.1793
C 0.4370 4.3493 1.8526
H 1.3606 -1.2506 -2.1338
C -0.6405 -3.0298 0.7948
H 0.4670 -2.7365 -1.8926
H -0.5642 2.9638 3.1686
C -1.8060 -1.8060 -0.8923
C 0.1431 1.3007 -0.9531
H -0.8574 0.1745 0.3980
N 0.6228 -2.4132 1.0105
H 2.2596 -2.5862 -0.2913
O -1.7219 -2.1471 0.4744
N -0.5286 0.2078 -0.5551
N -0.2712 2.1486 1.2950
O 0.6544 1.4358 -2.0558
H -0.8705 -0.6409 -2.4000
C 0.8330 3.5998 -0.2436
H 0.5157 5.1412 2.5849
N 0.9404 4.5909 0.6412
H -0.9539 -3.5091 1.7187
H -0.5512 -3.7858 0.0103